Computed bond lengths and angles (isolated molecules, atoms numbered as in the SMILES, hydrogens last):

COC(C#N)(Cc1ccc(F)cc1)OC:

bond: length (Å)
C1-O2: 1.426
O2-C3: 1.393
C3-C4: 1.491
C4#N5: 1.155
C3-C6: 1.533
C6-C7: 1.504
C7:C8: 1.395
C8:C9: 1.389
C9:C10: 1.383
C10-F11: 1.343
C10:C12: 1.381
C12:C13: 1.390
C3-O14: 1.403
O14-C15: 1.423
C13:C7: 1.393
C1-H16: 1.089
C1-H17: 1.085
C1-H18: 1.090
C6-H19: 1.090
C6-H20: 1.089
C8-H21: 1.081
C9-H22: 1.080
C12-H23: 1.079
C13-H24: 1.082
C15-H25: 1.090
C15-H26: 1.085
C15-H27: 1.090

angle: value (degrees)
C1-O2-C3: 114.8
O2-C3-C4: 110.8
O2-C3-C6: 106.7
O2-C3-O14: 112.5
C4-C3-C6: 110.0
C4-C3-O14: 103.8
C6-C3-O14: 113.0
C3-C4-N5: 178.1
C3-C6-C7: 113.6
C6-C7-C8: 120.8
C6-C7-C13: 120.3
C8-C7-C13: 118.8
C7-C8-C9: 120.9
C8-C9-C10: 118.5

COC(C)(CCN)OC:

bond: length (Å)
C1-O2: 1.416
O2-C3: 1.414
C3-C4: 1.516
C3-C5: 1.525
C5-C6: 1.525
C6-N7: 1.460
C3-O8: 1.415
O8-C9: 1.416
C1-H10: 1.091
C1-H11: 1.086
C1-H12: 1.091
C4-H13: 1.088
C4-H14: 1.087
C4-H15: 1.087
C5-H16: 1.092
C5-H17: 1.092
C6-H18: 1.090
C6-H19: 1.090
N7-H20: 1.012
N7-H21: 1.012
C9-H22: 1.086
C9-H23: 1.092
C9-H24: 1.090

angle: value (degrees)
C1-O2-C3: 115.5
O2-C3-C4: 112.2
O2-C3-C5: 104.1
O2-C3-O8: 110.8
C4-C3-C5: 112.6
C4-C3-O8: 104.9
C5-C3-O8: 112.5
C3-C5-C6: 114.8
C5-C6-N7: 114.6
C3-O8-C9: 115.2

COC(C)(CCO)OC:

bond: length (Å)
C1-O2: 1.419
O2-C3: 1.410
C3-C4: 1.517
C3-C5: 1.526
C5-C6: 1.522
C6-O7: 1.414
C3-O8: 1.424
O8-C9: 1.420
C1-H10: 1.086
C1-H11: 1.090
C1-H12: 1.091
C4-H13: 1.088
C4-H14: 1.087
C4-H15: 1.088
C5-H16: 1.092
C5-H17: 1.090
C6-H18: 1.089
C6-H19: 1.095
O7-H20: 0.963
C9-H21: 1.086
C9-H22: 1.091
C9-H23: 1.089

angle: value (degrees)
C1-O2-C3: 115.8
O2-C3-C4: 104.7
O2-C3-C5: 111.9
O2-C3-O8: 110.3
C4-C3-C5: 112.9
C4-C3-O8: 111.9
C5-C3-O8: 105.2
C3-C5-C6: 114.9
C5-C6-O7: 113.1
C3-O8-C9: 115.4

COC(C)(CN)OC:

bond: length (Å)
C1-O2: 1.418
O2-C3: 1.416
C3-C4: 1.515
C3-C5: 1.532
C5-N6: 1.453
C3-O7: 1.409
O7-C8: 1.417
C1-H9: 1.092
C1-H10: 1.086
C1-H11: 1.090
C4-H12: 1.089
C4-H13: 1.088
C4-H14: 1.087
C5-H15: 1.090
C5-H16: 1.089
N6-H17: 1.012
N6-H18: 1.010
C8-H19: 1.091
C8-H20: 1.091
C8-H21: 1.086

angle: value (degrees)
C1-O2-C3: 115.1
O2-C3-C4: 105.1
O2-C3-C5: 111.7
O2-C3-O7: 111.2
C4-C3-C5: 112.5
C4-C3-O7: 112.7
C5-C3-O7: 103.9
C3-C5-N6: 115.6
C3-O7-C8: 115.4

COC(C)(CO)OC:

bond: length (Å)
C1-O2: 1.421
O2-C3: 1.421
C3-C4: 1.514
C3-C5: 1.525
C5-O6: 1.412
C3-O7: 1.403
O7-C8: 1.418
C1-H9: 1.089
C1-H10: 1.092
C1-H11: 1.086
C4-H12: 1.087
C4-H13: 1.087
C4-H14: 1.088
C5-H15: 1.093
C5-H16: 1.088
O6-H17: 0.962
C8-H18: 1.090
C8-H19: 1.086
C8-H20: 1.091

angle: value (degrees)
C1-O2-C3: 115.1
O2-C3-C4: 105.3
O2-C3-C5: 110.1
O2-C3-O7: 111.5
C4-C3-C5: 111.9
C4-C3-O7: 113.6
C5-C3-O7: 104.6
C3-C5-O6: 111.3
C3-O7-C8: 115.1

COC(C)(OC)B(O)O:

bond: length (Å)
C1-O2: 1.418
O2-C3: 1.430
C3-C4: 1.518
C3-O5: 1.412
O5-C6: 1.415
C3-B7: 1.607
B7-O8: 1.355
B7-O9: 1.357
C1-H10: 1.086
C1-H11: 1.091
C1-H12: 1.090
C4-H13: 1.087
C4-H14: 1.089
C4-H15: 1.089
C6-H16: 1.091
C6-H17: 1.086
C6-H18: 1.094
O8-H19: 0.964
O9-H20: 0.960

angle: value (degrees)
C1-O2-C3: 115.4
O2-C3-C4: 112.2
O2-C3-O5: 110.6
O2-C3-B7: 104.0
C4-C3-O5: 105.3
C4-C3-B7: 111.6
O5-C3-B7: 113.3
C3-O5-C6: 113.8
C3-B7-O8: 120.6
C3-B7-O9: 118.6
O8-B7-O9: 120.8